## Computed conformers (isolated molecules, atoms numbered as in the SMILES, hydrogens last, ±0.4 kJ/mol)

### C=C(C)c1ccc(-c2ccc(Cl)cc2)s1

| conformer | shape | relative energy (kJ/mol) |
| --- | --- | --- |
| 1 | C1-C2-C4-C5 -178°; C6-C7-C8-C9 -27° | 0.0 |
| 2 | C1-C2-C4-C5 20°; C6-C7-C8-C9 -27° | 4.7 |

### COCc1ccc(COC)s1

| conformer | shape | relative energy (kJ/mol) |
| --- | --- | --- |
| 1 | C1-O2-C3-C4 -65°; O2-C3-C4-C5 123°; C6-C7-C8-O9 123°; C7-C8-O9-C10 -65° | 0.0 |
| 2 | C1-O2-C3-C4 65°; O2-C3-C4-C5 -121°; C6-C7-C8-O9 122°; C7-C8-O9-C10 -65° | 0.3 |
| 3 | C1-O2-C3-C4 -180°; O2-C3-C4-C5 1°; C6-C7-C8-O9 122°; C7-C8-O9-C10 -65° | 6.3 |
| 4 | C1-O2-C3-C4 66°; O2-C3-C4-C5 62°; C6-C7-C8-O9 -62°; C7-C8-O9-C10 -66° | 6.3 |
| 5 | C1-O2-C3-C4 -64°; O2-C3-C4-C5 122°; C6-C7-C8-O9 -34°; C7-C8-O9-C10 176° | 6.8 |

### C[C@@H]1C[C@@H](NCF)N(C(=O)NC(=O)O)CN1

| conformer | shape | relative energy (kJ/mol) |
| --- | --- | --- |
| 1 | C3-C4-N5-C6 -161°; C4-N5-C6-F7 62°; C4-N8-C9-O10 160°; N8-C9-N11-C12 -176°; C9-N11-C12-O13 179°; hydrogen bond N11-H···N5 1.93 Å; hydrogen bond O14-H···O10 1.66 Å | 0.0 |
| 2 | C3-C4-N5-C6 -58°; C4-N5-C6-F7 95°; C4-N8-C9-O10 11°; N8-C9-N11-C12 47°; C9-N11-C12-O13 -20° | 7.9 |
| 3 | C3-C4-N5-C6 -45°; C4-N5-C6-F7 -55°; C4-N8-C9-O10 -1°; N8-C9-N11-C12 -180°; C9-N11-C12-O13 176°; hydrogen bond N5-H···O10 2.18 Å; hydrogen bond O14-H···O10 1.65 Å | 10.3 |
| 4 | C3-C4-N5-C6 67°; C4-N5-C6-F7 -70°; C4-N8-C9-O10 -153°; N8-C9-N11-C12 -173°; C9-N11-C12-O13 11°; hydrogen bond N11-H···N5 2.10 Å | 25.1 |

### CC(C)C[C@@H](CN)c1ccc(Cl)cc1

| conformer | shape | relative energy (kJ/mol) |
| --- | --- | --- |
| 1 | C1-C2-C4-C5 -59°; C2-C4-C5-C6 178°; C4-C5-C6-N7 65°; C5-C6-N7-H27 -168°; C4-C5-C8-C9 139° | 0.0 |
| 2 | C1-C2-C4-C5 -61°; C2-C4-C5-C6 -179°; C4-C5-C6-N7 -63°; C5-C6-N7-H27 -166°; C4-C5-C8-C9 -57° | 0.8 |
| 3 | C1-C2-C4-C5 180°; C2-C4-C5-C6 60°; C4-C5-C6-N7 60°; C5-C6-N7-H27 -172°; C4-C5-C8-C9 -39° | 2.9 |
| 4 | C1-C2-C4-C5 72°; C2-C4-C5-C6 164°; C4-C5-C6-N7 -177°; C5-C6-N7-H27 59°; C4-C5-C8-C9 126° | 3.8 |
| 5 | C1-C2-C4-C5 75°; C2-C4-C5-C6 170°; C4-C5-C6-N7 -174°; C5-C6-N7-H27 -65°; C4-C5-C8-C9 125° | 5.0 |

### CCN(Cl)C(=O)O

| conformer | shape | relative energy (kJ/mol) |
| --- | --- | --- |
| 1 | C1-C2-N3-Cl4 72°; C2-N3-C5-O6 -15°; N3-C5-O7-H13 177° | 0.0 |
| 2 | C1-C2-N3-Cl4 72°; C2-N3-C5-O6 162°; N3-C5-O7-H13 -176° | 3.8 |
| 3 | C1-C2-N3-Cl4 -70°; C2-N3-C5-O6 20°; N3-C5-O7-H13 5° | 10.5 |

### CS(=O)(=O)[C@@H]1OC[C@@H](OCS(N)(=O)=O)C[C@@H]1OCc1nnsn1

| conformer | shape | relative energy (kJ/mol) |
| --- | --- | --- |
| 1 | C1-S2-C5-O6 -42°; C7-C8-O9-C10 -156°; C8-O9-C10-S11 92°; O9-C10-S11-N12 58°; C10-S11-N12-H33 -61°; S2 on C5 axial; O9 on C8 axial; O17 on C16 equatorial | 0.0 |
| 2 | C1-S2-C5-O6 -42°; C7-C8-O9-C10 -178°; C8-O9-C10-S11 150°; O9-C10-S11-N12 60°; C10-S11-N12-H33 -111°; S2 on C5 axial; O9 on C8 axial; O17 on C16 equatorial | 8.9 |
| 3 | C1-S2-C5-O6 -154°; C7-C8-O9-C10 -78°; C8-O9-C10-S11 -103°; O9-C10-S11-N12 61°; C10-S11-N12-H33 115°; S2 on C5 axial; O9 on C8 axial; O17 on C16 equatorial | 10.7 |
| 4 | C1-S2-C5-O6 -43°; C7-C8-O9-C10 -78°; C8-O9-C10-S11 -105°; O9-C10-S11-N12 57°; C10-S11-N12-H33 -116°; S2 on C5 axial; O9 on C8 axial; O17 on C16 equatorial | 12.2 |
| 5 | C1-S2-C5-O6 -43°; C7-C8-O9-C10 -159°; C8-O9-C10-S11 102°; O9-C10-S11-N12 -60°; C10-S11-N12-H33 120°; S2 on C5 axial; O9 on C8 axial; O17 on C16 equatorial | 12.9 |